Isomers (calculated, isolated molecules, 298.15 K)

C9H7N3O (±0.2 kcal/mol)

isomer: ΔH relative to the lowest isomer listed (kcal/mol)
O/N=C/c1cccc2ncncc12: 0.0
O/N=C\c1cccc2ncncc12: 2.4

C8H6N4O2 (±0.2 kcal/mol)

O=C(/C=N/O)c1cccc2n[nH]nc12: 0.0
O=C(/C=N\O)c1cccc2n[nH]nc12: 2.3

C8H17O2P (±0.5 kcal/mol)

CC(=O)CCCCP(C)(C)=O: 0.0
CC(C)[C@@H](O)C(=O)CP(C)C: 34.8
CP(C)[C@@H](CC=O)CCCO: 50.0
C=C(C)[C@@](O)(CP(C)C)OC: 53.4
C=C(C)C[C@@](O)(OC)P(C)C: 58.9
CO[C@@](O)(CP(C)C)C1CC1: 60.8

C13H9N3O2S (±0.8 kcal/mol)

O=C(c1ccns1)[C@@H](O)c1cnc2cnccc2c1: 0.0
O=S(=O)(c1ccncn1)c1cccc2ncccc12: 5.9
O=S(=O)(c1ccncc1)c1ncc2ccccc2n1: 8.5
O=S(=O)(c1ccncc1)c1nncc2ccccc12: 28.6
O=S(=O)(c1ccnnc1)c1cccc2ccncc12: 30.8
O=S(=O)(c1cccnn1)c1nccc2ccccc12: 31.5
O=S(=O)(c1ccccc1)c1cccc2nnncc12: 41.0

C9H15O2P (±0.2 kcal/mol)

C=C(CO/C=C\[C@@H]1CO1)P(C)C: 0.0
C=C(CO/C=C/[C@@H]1CO1)P(C)C: 0.5

C15H16OS (±0.3 kcal/mol)

C=C[C@@H](S/C=C\C#CC)c1ccc(OC)cc1: 0.0
C=C[C@@H](S/C=C/C#CC)c1ccc(OC)cc1: 0.9

C6H11NO2 (±0.19 kcal/mol)

C/C(=C\C(C)C)[N+](=O)[O-]: 0.0
C/C(=C/C(C)C)[N+](=O)[O-]: 1.8

C5H8ClNO (±0.18 kcal/mol)

CO/C=C\C=N\CCl: 0.0
CO/C=C/C=N/CCl: 0.2
CO/C=C/C=N\CCl: 2.2
CO/C=C\C=N/CCl: 5.3